Bond dissociation enthalpies (calculated, gas phase, 298.15 K, machine-learned potential, ±1.9 kJ/mol):

**C=C(C)BCS(C)(=O)=O**

| bond | radicals formed | bond dissociation enthalpy (kJ/mol) |
| --- | --- | --- |
| C-B | C=[C]C + [BH]CS(C)(=O)=O | 477 |
| C-H | [CH]=C(C)BCS(C)(=O)=O + hydrogen atom, [H] | 457 |
| C-B | [BH]C(=C)C + [CH2]S(C)(=O)=O | 451 |
| B-H | C=C(C)[B]CS(C)(=O)=O + hydrogen atom, [H] | 441 |
| C-H | [CH2]S(=O)(=O)CBC(=C)C + hydrogen atom, [H] | 437 |
| C-H | C=C(C)B[CH]S(C)(=O)=O + hydrogen atom, [H] | 395 |
| C-H | [CH2]C(=C)BCS(C)(=O)=O + hydrogen atom, [H] | 374 |
| C-C | C=[C]BCS(C)(=O)=O + methyl radical, [CH3] | 365 |
| C-S | C=C(C)BC[S](=O)=O + methyl radical, [CH3] | 299 |
| C-S | [CH2]BC(=C)C + C[S](=O)=O | 273 |

**N#CBCCl**

| bond | radicals formed | bond dissociation enthalpy (kJ/mol) |
| --- | --- | --- |
| C-B | [C]#N + [BH]CCl | 578 |
| B-H | N#C[B]CCl + hydrogen atom, [H] | 440 |
| C-B | [BH]C#N + [CH2]Cl | 420 |
| C-H | N#CB[CH]Cl + hydrogen atom, [H] | 360 |
| C-Cl | [CH2]BC#N + chlorine atom, [Cl] | 310 |

**C=CC(=S)CBr**

| bond | radicals formed | bond dissociation enthalpy (kJ/mol) |
| --- | --- | --- |
| C-H | [CH]=CC(=S)CBr + hydrogen atom, [H] | 465 |
| C-C | vinyl radical, [CH]=C + S=[C]CBr | 416 |
| C-H | C=[C]C(=S)CBr + hydrogen atom, [H] | 396 |
| C-H | C=CC(=S)[CH]Br + hydrogen atom, [H] | 338 |
| C-C | C=C[C]=S + [CH2]Br | 329 |
| C-Br | [CH2]C(=S)C=C + bromine atom, [Br] | 215 |

**CC(C)C=CCCO**

| bond | radicals formed | bond dissociation enthalpy (kJ/mol) |
| --- | --- | --- |
| C-H | CC(C)[C]=CCCO + hydrogen atom, [H] | 454 |
| C-H | CC(C)C=[C]CCO + hydrogen atom, [H] | 453 |
| O-H | CC(C)C=CCC[O] + hydrogen atom, [H] | 444 |
| C-C | [CH]=CC(C)C + [CH2]CO | 428 |
| C-H | [CH2]C(C)C=CCCO + hydrogen atom, [H] | 427 |
| C-C | isopropyl radical, C[CH]C + [CH]=CCCO | 417 |
| C-O | [CH2]CC=CC(C)C + hydroxyl radical, [OH] | 400 |
| C-H | CC(C)C=CC[CH]O + hydrogen atom, [H] | 397 |
| C-H | CC(C)C=C[CH]CO + hydrogen atom, [H] | 367 |
| C-H | C[C](C)C=CCCO + hydrogen atom, [H] | 348 |
| C-C | methyl radical, [CH3] + C[CH]C=CCCO | 313 |
| C-C | [CH2]C=CC(C)C + [CH2]O | 307 |

**CCOc1ccccn1**

| bond | radicals formed | bond dissociation enthalpy (kJ/mol) |
| --- | --- | --- |
| C-H | CCOc1cc[c]cn1 + hydrogen atom, [H] | 479 |
| C-H | CCOc1[c]cccn1 + hydrogen atom, [H] | 479 |
| C-H | CCOc1c[c]ccn1 + hydrogen atom, [H] | 470 |
| C-H | CCOc1ccc[c]n1 + hydrogen atom, [H] | 451 |
| C-O | CC[O] + [c]1ccccn1 | 437 |
| C-H | [CH2]COc1ccccn1 + hydrogen atom, [H] | 429 |
| C-H | C[CH]Oc1ccccn1 + hydrogen atom, [H] | 406 |
| C-C | methyl radical, [CH3] + [CH2]Oc1ccccn1 | 374 |
| C-O | ethyl radical, [CH2]C + [O]c1ccccn1 | 317 |

**c1ncc2snnc2n1**

| bond | radicals formed | bond dissociation enthalpy (kJ/mol) |
| --- | --- | --- |
| C-H | [c]1ncc2snnc2n1 + hydrogen atom, [H] | 462 |
| C-H | [c]1ncnc2nnsc12 + hydrogen atom, [H] | 447 |

**CN1CCOC1**

| bond | radicals formed | bond dissociation enthalpy (kJ/mol) |
| --- | --- | --- |
| C-H | CN1C[CH]OC1 + hydrogen atom, [H] | 394 |
| C-H | [CH2]N1CCOC1 + hydrogen atom, [H] | 393 |
| C-H | CN1[CH]COC1 + hydrogen atom, [H] | 388 |
| C-H | CN1[CH]OCC1 + hydrogen atom, [H] | 381 |
| C-N | methyl radical, [CH3] + C1COC[N]1 | 315 |

**NCNC(=O)CC=O**

| bond | radicals formed | bond dissociation enthalpy (kJ/mol) |
| --- | --- | --- |
| N-H | NC[N]C(=O)CC=O + hydrogen atom, [H] | 463 |
| N-H | [NH]CNC(=O)CC=O + hydrogen atom, [H] | 429 |
| C-N | [NH]CN + O=[C]CC=O | 416 |
| C-N | [CH2]N + [NH]C(=O)CC=O | 396 |
| C-H | N[CH]NC(=O)CC=O + hydrogen atom, [H] | 390 |
| C-H | NCNC(=O)C[C]=O + hydrogen atom, [H] | 377 |
| C-H | NCNC(=O)[CH]C=O + hydrogen atom, [H] | 376 |
| C-N | amino radical, [NH2] + [CH2]NC(=O)CC=O | 345 |
| C-C | NCN[C]=O + [CH2]C=O | 339 |
| C-C | [CH2]C(=O)NCN + formyl radical, [CH]=O | 336 |